Conformers, calculated (gas phase, atoms numbered as in the SMILES, hydrogens last, from a machine-learned potential, ±0.1 kcal/mol)

C(=C/c1cccc2ccccc12)/c1c[nH]cn1

conformer: shape | relative energy (kcal/mol)
1: C1-C2-C3-C4 102°; C2-C1-C13-C14 -4° | 0.00
2: C1-C2-C3-C4 105°; C2-C1-C13-C14 -8° | 0.01
3: C1-C2-C3-C4 -92°; C2-C1-C13-C14 -1° | 0.08
4: C1-C2-C3-C4 87°; C2-C1-C13-C14 3° | 0.11
5: C1-C2-C3-C4 77°; C2-C1-C13-C14 8° | 0.21

C(=C\c1cccc2ccccc12)/c1c[nH]cn1

1: C1-C2-C3-C4 -35°; C2-C1-C13-C14 179° | 0.00
2: C1-C2-C3-C4 37°; C2-C1-C13-C14 10° | 1.50
3: C1-C2-C3-C4 139°; C2-C1-C13-C14 -16° | 2.94

C(=C/c1cccc2ccccc12)/c1cscn1

1: C1-C2-C3-C4 -116°; C2-C1-C13-C14 21° | 0.00
2: C1-C2-C3-C4 99°; C2-C1-C13-C14 -3° | 0.07
3: C1-C2-C3-C4 -72°; C2-C1-C13-C14 -16° | 0.14
4: C1-C2-C3-C4 67°; C2-C1-C13-C14 17° | 0.15
5: C1-C2-C3-C4 -64°; C2-C1-C13-C14 -20° | 0.17